Bond dissociation enthalpy by substituent, calculated (gas phase, 298.15 K, from a machine-learned potential, ±2 kJ/mol)

substituent	molecule	product	bond dissociation enthalpy (kJ/mol)
methoxy	COCNC(=O)CC(C)(C)C	COCNC(=O)[CH]C(C)(C)C + [H]	396.5
acetoxy	CC(=O)OCNC(=O)CC(C)(C)C	CC(=O)OCNC(=O)[CH]C(C)(C)C + [H]	396.6
methylthio	CSCNC(=O)CC(C)(C)C	CSCNC(=O)[CH]C(C)(C)C + [H]	397.4
isopropenyl	C=C(C)CNC(=O)CC(C)(C)C	C=C(C)CNC(=O)[CH]C(C)(C)C + [H]	397.4
hydroxy	CC(C)(C)CC(=O)NCO	CC(C)(C)[CH]C(=O)NCO + [H]	397.7
benzyl	CC(C)(C)CC(=O)NCCc1ccccc1	CC(C)(C)[CH]C(=O)NCCc1ccccc1 + [H]	397.7
amino	CC(C)(C)CC(=O)NCN	CC(C)(C)[CH]C(=O)NCN + [H]	397.7
ethynyl	C#CCNC(=O)CC(C)(C)C	C#CCNC(=O)[CH]C(C)(C)C + [H]	397.7
fluoro	CC(C)(C)CC(=O)NCF	CC(C)(C)[CH]C(=O)NCF + [H]	397.8
formyl	CC(C)(C)CC(=O)NCC=O	CC(C)(C)[CH]C(=O)NCC=O + [H]	397.8
acetyl	CC(=O)CNC(=O)CC(C)(C)C	CC(=O)CNC(=O)[CH]C(C)(C)C + [H]	397.9
carboxy	CC(C)(C)CC(=O)NCC(=O)O	CC(C)(C)[CH]C(=O)NCC(=O)O + [H]	398.0
H	CNC(=O)CC(C)(C)C	CNC(=O)[CH]C(C)(C)C + [H]	398.2
nitro	CC(C)(C)CC(=O)NC[N+](=O)[O-]	CC(C)(C)[CH]C(=O)NC[N+](=O)[O-] + [H]	398.2
methylsulfonyl	CC(C)(C)CC(=O)NCS(C)(=O)=O	CC(C)(C)[CH]C(=O)NCS(C)(=O)=O + [H]	398.2
aminomethyl	CC(C)(C)CC(=O)NCCN	CC(C)(C)[CH]C(=O)NCCN + [H]	398.2
methoxycarbonyl	COC(=O)CNC(=O)CC(C)(C)C	COC(=O)CNC(=O)[CH]C(C)(C)C + [H]	398.2
mercapto	CC(C)(C)CC(=O)NCS	CC(C)(C)[CH]C(=O)NCS + [H]	398.3
dimethylamino	CN(C)CNC(=O)CC(C)(C)C	CN(C)CNC(=O)[CH]C(C)(C)C + [H]	398.3
tert-butyl	CC(C)(C)CNC(=O)CC(C)(C)C	CC(C)(C)[CH]C(=O)NCC(C)(C)C + [H]	398.3
chloro	CC(C)(C)CC(=O)NCCl	CC(C)(C)[CH]C(=O)NCCl + [H]	398.3
vinyl	C=CCNC(=O)CC(C)(C)C	C=CCNC(=O)[CH]C(C)(C)C + [H]	398.5
carbamoyl	CC(C)(C)CC(=O)NCC(N)=O	CC(C)(C)[CH]C(=O)NCC(N)=O + [H]	398.6
methyl	CCNC(=O)CC(C)(C)C	CCNC(=O)[CH]C(C)(C)C + [H]	398.7
hydroxymethyl	CC(C)(C)CC(=O)NCCO	CC(C)(C)[CH]C(=O)NCCO + [H]	399.2
ethyl	CCCNC(=O)CC(C)(C)C	CCCNC(=O)[CH]C(C)(C)C + [H]	399.4
cyano	CC(C)(C)CC(=O)NCC#N	CC(C)(C)[CH]C(=O)NCC#N + [H]	399.5
isopropyl	CC(C)CNC(=O)CC(C)(C)C	CC(C)CNC(=O)[CH]C(C)(C)C + [H]	399.6
trifluoromethyl	CC(C)(C)CC(=O)NCC(F)(F)F	CC(C)(C)[CH]C(=O)NCC(F)(F)F + [H]	399.6
acetamido	CC(=O)NCNC(=O)CC(C)(C)C	CC(=O)NCNC(=O)[CH]C(C)(C)C + [H]	399.7
cyclopropyl	CC(C)(C)CC(=O)NCC1CC1	CC(C)(C)[CH]C(=O)NCC1CC1 + [H]	399.9
phenyl	CC(C)(C)CC(=O)NCc1ccccc1	CC(C)(C)[CH]C(=O)NCc1ccccc1 + [H]	400.7
4-aminophenyl	CC(C)(C)CC(=O)NCc1ccc(N)cc1	CC(C)(C)[CH]C(=O)NCc1ccc(N)cc1 + [H]	400.7
4-methoxyphenyl	COc1ccc(CNC(=O)CC(C)(C)C)cc1	COc1ccc(CNC(=O)[CH]C(C)(C)C)cc1 + [H]	401.1
methylsulfinyl	CS(=O)CNC(=O)CC(C)(C)C	CS(=O)CNC(=O)[CH]C(C)(C)C + [H]	402.8
bromo	CC(C)(C)CC(=O)NCBr	CC(C)(C)[CH]C(=O)NCBr + [H]	406.6